Geometry (computed, isolated molecules, Å, at the energy minimum)

O=COCCB(O)O, C3H7BO4:

15
O=COCCB(O)O
H 1.040 0.225 1.786
H 0.649 1.410 0.543
O 1.028 -0.795 -2.752
C 1.042 -0.583 -0.235
O -0.880 1.563 2.752
H 2.105 -0.392 -0.382
O -1.018 -0.225 -1.773
H -1.437 -0.082 -0.920
H 0.480 -0.771 -3.539
C 0.537 0.366 0.832
B 0.305 -0.519 -1.633
H 0.972 -1.607 0.141
H -2.501 0.517 2.111
C -1.443 0.785 2.038
O -0.877 0.106 1.030

Rotational constants (GHz): 5.678, 0.960, 0.857

O=COCCC(F)(F)F, C4H5F3O2:

14
O=COCCC(F)(F)F
C -0.865 -0.320 -1.735
C 0.679 -0.478 0.224
F 0.055 -0.827 -2.570
F -1.655 0.481 -2.456
H -1.030 0.819 0.029
C -0.230 0.423 -0.593
F -1.614 -1.344 -1.310
H 0.113 -1.277 0.696
H 1.244 1.123 3.035
H 0.338 1.250 -1.014
O 1.355 0.291 1.231
C 0.636 0.549 2.331
O -0.497 0.207 2.521
H 1.471 -0.895 -0.389

Rotational constants (GHz): 3.454, 0.823, 0.772

O=COCCOc1ccccc1, C9H10O3:

22
O=COCCOc1ccccc1
O 0.513 -0.561 0.446
C 0.879 -0.800 -0.898
H -0.218 0.052 2.775
H -1.492 4.054 1.867
C -0.722 2.902 0.230
H 0.082 1.550 -1.226
O -0.333 -2.936 -2.882
C -0.006 0.664 0.741
H -1.166 -4.188 -1.513
C 1.400 -2.210 -0.984
O 0.365 -3.178 -0.747
C -0.895 2.076 2.475
C -0.184 1.684 -0.189
H 1.672 -0.113 -1.208
H 2.135 -2.389 -0.205
H -1.169 2.221 3.511
H 0.024 -0.670 -1.564
C -0.364 0.862 2.075
C -0.422 -3.438 -1.795
C -1.077 3.107 1.553
H 1.837 -2.380 -1.966
H -0.860 3.691 -0.497

Rotational constants (GHz): 2.556, 0.407, 0.385

O=COCC[SiH3], C3H8O2Si:

14
O=COCC[SiH3]
C 0.329 0.675 -0.470
H -2.003 -2.641 -0.224
H -1.625 0.261 0.304
Si -0.984 -1.796 -0.874
C 1.342 1.749 1.356
C -0.678 -0.262 0.160
H -0.320 -0.574 1.143
H 0.266 -2.567 -1.025
H -0.017 1.044 -1.433
H -1.462 -1.411 -2.218
O 0.513 1.873 0.318
O 1.929 0.751 1.675
H 1.297 0.193 -0.593
H 1.413 2.705 1.881

Rotational constants (GHz): 7.352, 1.265, 1.160

O=COCCc1ccc(C(F)(F)F)cc1, C10H9F3O2:

24
O=COCCc1ccc(C(F)(F)F)cc1
H -2.396 1.212 -0.253
O -3.684 0.352 1.036
C 3.774 0.470 -1.400
C -0.222 -0.472 -0.163
O -2.959 -0.169 3.112
F 4.696 -0.010 -0.560
C -1.632 -0.739 0.284
H -0.696 -0.435 -2.255
C 2.094 -0.034 0.383
C 2.383 0.114 -0.970
F 3.951 1.799 -1.452
H -1.633 -1.375 1.168
F 4.057 -0.004 -2.619
C -3.841 -0.015 2.312
H 0.569 -0.448 1.830
H 1.611 0.084 -2.970
C -2.324 0.573 0.623
H -4.904 -0.154 2.522
C 1.379 -0.026 -1.921
C 0.796 -0.326 0.779
H 2.880 0.068 1.117
H -2.193 -1.244 -0.502
C 0.084 -0.317 -1.514
H -1.789 1.096 1.414

Rotational constants (GHz): 1.866, 0.213, 0.203

O=COCCc1ccc(Cl)cc1, C9H9ClO2:

21
O=COCCc1ccc(Cl)cc1
C -0.191 -3.165 -0.482
O 0.611 3.482 -1.250
H 0.472 -2.609 -2.442
C -0.428 -2.762 0.824
C 0.531 0.914 0.620
H 1.379 1.319 0.069
C 0.308 -0.525 0.247
O -0.527 3.115 0.667
C 0.535 -0.957 -1.059
H -1.562 1.399 0.869
C -0.705 1.737 0.292
C -0.177 -1.441 1.178
H -0.355 -1.124 2.198
C 0.290 -2.273 -1.432
H -0.798 -3.472 1.548
H 0.744 1.003 1.686
H 0.233 4.884 0.171
H 0.913 -0.258 -1.793
Cl -0.493 -4.809 -0.935
H -0.934 1.681 -0.770
C 0.154 3.862 -0.207

Rotational constants (GHz): 2.859, 0.294, 0.275